A relaxed molecule: computed positions (Å); atoms in the order of the SMILES, hydrogens last

{"atoms": ["C", "S", "O", "C", "C", "N", "O", "S", "C", "O", "H", "H", "H", "H", "H", "H", "H", "H", "H"],
 "positions": [[-2.272, -1.379, 0.204], [-0.894, -1.63, -0.915], [0.283, -1.983, -0.079], [-0.682, 0.134, -1.44], [0.536, 0.741, -0.836], [1.604, 0.771, -1.533], [2.646, 1.396, -0.845], [0.375, 1.557, 0.778], [1.329, 0.367, 1.728], [-1.052, 1.389, 1.157], [-2.012, -0.618, 0.936], [-3.138, -1.076, -0.384], [-2.459, -2.344, 0.67], [-1.573, 0.689, -1.154], [-0.564, 0.12, -2.521], [3.359, 1.382, -1.489], [0.932, -0.63, 1.552], [2.367, 0.44, 1.411], [1.217, 0.678, 2.764]]}

Bonds of each atom but hydrogen, with their lengths:
C1: S2 1.793, H11 1.087, H12 1.090, H13 1.088
S2: C1 1.793, O3 1.486, C4 1.853
O3: S2 1.486
C4: S2 1.853, C5 1.489, H14 1.088, H15 1.088
C5: C4 1.489, N6 1.276, S8 1.816
N6: C5 1.276, O7 1.396
O7: N6 1.396, H16 0.961
S8: C5 1.816, C9 1.797, O10 1.486
C9: S8 1.797, H17 1.087, H18 1.088, H19 1.087
O10: S8 1.486

Double bonds: S2=O3, C5=N6, S8=O10

SMILES: C[S@](=O)C/C(=N/O)[S@](C)=O